## Bond strengths (computed, gas phase, 298.15 K, some bonds left out, ±0.02 eV)

### NC(=O)C1CC1OCF

bond: radicals formed | bond dissociation enthalpy (eV)
C-N: [NH2] + O=[C]C1CC1OCF | 4.333
C-C: N[C]=O + FCOC1[CH]C1 | 4.302
C-O: NC(=O)C1[CH]C1 + [O]CF | 4.046
C-F: [CH2]OC1CC1C(N)=O + [F] | 5.045
N-H: [NH]C(=O)C1CC1OCF + [H] | 4.886
C-H: NC(=O)[C]1CC1OCF + [H] | 4.670
C-H: NC(=O)C1[CH]C1OCF + [H] | 4.827
C-H: NC(=O)C1C[C]1OCF + [H] | 4.616
C-H: NC(=O)C1CC1O[CH]F + [H] | 4.340

### NC(=O)C1CC2CCCCNC2C1

C-N: [NH2] + O=[C]C1CC2CCCCNC2C1 | 4.318
C-C: N[C]=O + [CH]1CC2CCCCNC2C1 | 3.736
N-H: [NH]C(=O)C1CC2CCCCNC2C1 + [H] | 4.884
C-H: NC(=O)[C]1CC2CCCCNC2C1 + [H] | 3.931
C-H: NC(=O)C1[CH]C2CCCCNC2C1 + [H] | 4.176
C-H: NC(=O)C1C[C]2CCCCNC2C1 + [H] | 4.037
C-H: NC(=O)C1CC2[CH]CCCNC2C1 + [H] | 4.207
C-H: NC(=O)C1CC2C[CH]CCNC2C1 + [H] | 4.183
C-H: NC(=O)C1CC2CC[CH]CNC2C1 + [H] | 4.259
C-H: NC(=O)C1CC2CCC[CH]NC2C1 + [H] | 3.964
N-H: NC(=O)C1CC2CCCC[N]C2C1 + [H] | 4.034
C-H: NC(=O)C1C[C]2NCCCCC2C1 + [H] | 3.933
C-H: NC(=O)C1[CH]C2NCCCCC2C1 + [H] | 4.241

### NC(=O)C1CC2CCNC21

C-N: [NH2] + O=[C]C1CC2CCNC12 | 4.341
C-C: N[C]=O + [CH]1CC2CCNC12 | 3.895
N-H: [NH]C(=O)C1CC2CCNC21 + [H] | 4.868
C-H: NC(=O)[C]1CC2CCNC12 + [H] | 4.035
C-H: NC(=O)C1[CH]C2CCNC21 + [H] | 4.331
C-H: NC(=O)C1C[C]2CCNC21 + [H] | 4.463
C-H: NC(=O)C1CC2[CH]CNC21 + [H] | 4.286
C-H: NC(=O)C1CC2C[CH]NC21 + [H] | 4.064
N-H: NC(=O)C1CC2CC[N]C21 + [H] | 4.090
C-H: NC(=O)C1CC2CCN[C]21 + [H] | 4.248